Interaction energies, calculated (gas phase, molecules kept rigid in the shapes that they have in contact, zero with the same shapes far apart, machine-learned potential, ±0.004 eV)

Nc1ccccc1 (aniline) and O=c1cc[nH]c(=O)[nH]1 (uracil), N···H:

| distance (Å) | energy (eV) |
| --- | --- |
| 1.56 | -0.258 |
| 1.76 | -0.463 |
| 1.96 | -0.509 |
| 2.16 | -0.482 |
| 2.36 | -0.427 |
| 2.66 | -0.334 |
| 2.96 | -0.254 |
| 3.46 | -0.159 |
| 3.96 | -0.101 |
| 4.96 | -0.046 |
| 5.96 | -0.023 |
| 7.96 | -0.009 |

[SiH3]OCBr and C (methane), Br···C:

| distance (Å) | energy (eV) |
| --- | --- |
| 3.62 | -0.037 |
| 3.82 | -0.066 |
| 4.02 | -0.072 |
| 4.22 | -0.068 |
| 4.42 | -0.060 |
| 4.72 | -0.047 |
| 5.02 | -0.036 |
| 5.52 | -0.022 |
| 6.02 | -0.014 |
| 7.02 | -0.005 |
| 8.02 | -0.003 |
| 10.02 | -0.001 |

OC(S)S and O=c1cc[nH]c(=O)[nH]1 (uracil), S···H:

| distance (Å) | energy (eV) |
| --- | --- |
| 2.06 | -0.165 |
| 2.26 | -0.462 |
| 2.46 | -0.525 |
| 2.66 | -0.492 |
| 2.86 | -0.424 |
| 3.16 | -0.317 |
| 3.46 | -0.229 |
| 3.96 | -0.132 |
| 4.46 | -0.078 |
| 5.46 | -0.031 |
| 6.46 | -0.013 |
| 8.46 | -0.004 |

C/C(Br)=C/CN and N#Cc1ccccc1 (benzonitrile), Br···C:

| distance (Å) | energy (eV) |
| --- | --- |
| 3.42 | -0.168 |
| 3.62 | -0.279 |
| 3.82 | -0.304 |
| 4.02 | -0.288 |
| 4.22 | -0.255 |
| 4.52 | -0.200 |
| 4.82 | -0.151 |
| 5.32 | -0.092 |
| 5.82 | -0.056 |
| 6.82 | -0.024 |
| 7.82 | -0.011 |
| 9.82 | -0.003 |

CC(=O)C1C=C1 and C1CCOC1 (tetrahydrofuran), C···O:

| distance (Å) | energy (eV) |
| --- | --- |
| 2.57 | -0.152 |
| 2.77 | -0.249 |
| 2.97 | -0.271 |
| 3.17 | -0.257 |
| 3.37 | -0.230 |
| 3.67 | -0.185 |
| 3.97 | -0.144 |
| 4.47 | -0.095 |
| 4.97 | -0.064 |
| 5.97 | -0.031 |
| 6.97 | -0.018 |
| 8.97 | -0.008 |

C=CC(=C)SC and c1ccoc1 (furan), S···C:

| distance (Å) | energy (eV) |
| --- | --- |
| 3.13 | -0.066 |
| 3.33 | -0.134 |
| 3.53 | -0.149 |
| 3.73 | -0.140 |
| 3.93 | -0.122 |
| 4.23 | -0.092 |
| 4.53 | -0.067 |
| 5.03 | -0.038 |
| 5.53 | -0.021 |
| 6.53 | -0.008 |
| 7.53 | -0.004 |
| 9.53 | -0.001 |